Calculated geometry (gas phase, Å, at the energy minimum)

**NN[C@@H]1CC[C@@H]2[C@H](C1)[C@H](B(O)O)CC[C@@H]2C(F)(F)F, C11H20BF3N2O2**

Rotational constants (GHz): 0.506, 0.326, 0.227

39
C11H20BF3N2O2
N -0.11 -0.20 -3.44
N -0.79 0.83 -2.71
C -1.55 0.29 -1.57
C -1.99 1.46 -0.70
C -0.81 2.16 -0.02
C 0.22 1.24 0.66
C 0.56 0.07 -0.27
C -0.69 -0.65 -0.75
C 1.62 -0.87 0.32
B 2.08 -2.01 -0.68
O 1.89 -2.00 -2.03
O 2.79 -3.05 -0.15
C 1.20 -1.35 1.71
C 1.02 -0.15 2.64
C -0.03 0.87 2.15
C -1.41 0.49 2.63
F -1.43 0.37 3.96
F -2.33 1.42 2.33
F -1.88 -0.68 2.15
H -0.76 -0.77 -3.97
H 0.50 0.26 -4.10
H -1.44 1.31 -3.32
H -2.44 -0.25 -1.92
H -2.54 2.19 -1.29
H -2.69 1.08 0.04
H -0.26 2.71 -0.79
H -1.18 2.91 0.69
H 1.14 1.82 0.74
H 1.00 0.54 -1.15
H -0.44 -1.54 -1.34
H -1.29 -1.00 0.09
H 2.53 -0.27 0.47
H 1.30 -1.32 -2.38
H 3.07 -3.66 -0.84
H 1.96 -2.01 2.12
H 0.28 -1.93 1.65
H 1.97 0.37 2.71
H 0.77 -0.48 3.65
H 0.13 1.80 2.71

**NN[C@@H]1CC[C@H]2[C@@H](C1)[C@H](B(O)O)CC[C@@H]2C(F)(F)F, C11H20BF3N2O2**

Rotational constants (GHz): 0.408, 0.298, 0.193

39
C11H20BF3N2O2
N 2.33 -3.41 -1.48
N 1.75 -2.27 -2.11
C 0.55 -1.76 -1.46
C -0.16 -0.79 -2.38
C -1.40 -0.23 -1.70
C -1.11 0.49 -0.38
C -0.28 -0.43 0.55
C 0.92 -1.05 -0.17
C 0.21 0.32 1.81
B 0.35 -0.61 3.09
O 0.93 -0.18 4.25
O -0.13 -1.88 3.07
C -0.66 1.55 2.08
C -0.56 2.55 0.93
C -0.42 1.85 -0.44
C -0.94 2.77 -1.52
F -2.28 2.88 -1.49
F -0.61 2.37 -2.75
F -0.45 4.01 -1.38
H 2.96 -3.07 -0.77
H 1.62 -3.96 -1.02
H 1.51 -2.56 -3.05
H -0.14 -2.59 -1.22
H 0.53 0.01 -2.65
H -0.45 -1.30 -3.31
H -1.95 0.42 -2.38
H -2.07 -1.06 -1.47
H -2.08 0.66 0.10
H -0.94 -1.24 0.87
H 1.65 -0.27 -0.42
H 1.41 -1.73 0.52
H 1.22 0.70 1.59
H 1.26 0.72 4.20
H 0.00 -2.32 3.91
H -1.69 1.23 2.22
H -0.37 2.05 3.01
H -1.44 3.19 0.92
H 0.30 3.21 1.08
H 0.64 1.72 -0.68